Bond lengths and angles, calculated (gas phase, atoms numbered as in the SMILES, hydrogens last)

NS(=O)(=O)[C@@]1(NC(=O)[C@@H]2OCC[C@H]3CCOC[C@@H]32)CCCCO1:

bond: length (Å)
N1-S2: 1.638
S2=O3: 1.426
S2=O4: 1.429
S2-C5: 1.836
C5-N6: 1.442
N6-C7: 1.362
C7=O8: 1.216
C7-C9: 1.528
C9-O10: 1.421
O10-C11: 1.422
C11-C12: 1.525
C12-C13: 1.534
C13-C14: 1.525
C14-C15: 1.517
C15-O16: 1.416
O16-C17: 1.414
C17-C18: 1.526
C5-C19: 1.520
C19-C20: 1.526
C20-C21: 1.523
C21-C22: 1.514
C22-O23: 1.431
O23-C5: 1.401
C18-C9: 1.548
C18-C13: 1.529

angle: value (degrees)
N1-S2-O3: 108.0
N1-S2-O4: 108.0
N1-S2-C5: 100.9
O3-S2-O4: 122.3
O3-S2-C5: 109.0
O4-S2-C5: 106.6
S2-C5-N6: 106.2
S2-C5-C19: 110.6
S2-C5-O23: 101.6
N6-C5-C19: 116.1
N6-C5-O23: 108.9
C19-C5-O23: 112.2
C5-N6-C7: 129.8
N6-C7-O8: 126.7

NS(=O)(=O)[C@@]1(NC(=O)[C@@H]2OCC[C@H]3CCOC[C@H]32)CCCCO1:

bond: length (Å)
N1-S2: 1.631
S2=O3: 1.430
S2=O4: 1.427
S2-C5: 1.841
C5-N6: 1.443
N6-C7: 1.373
C7=O8: 1.210
C7-C9: 1.526
C9-O10: 1.413
O10-C11: 1.420
C11-C12: 1.521
C12-C13: 1.529
C13-C14: 1.532
C14-C15: 1.522
C15-O16: 1.422
O16-C17: 1.427
C17-C18: 1.518
C5-C19: 1.528
C19-C20: 1.525
C20-C21: 1.535
C21-C22: 1.525
C22-O23: 1.431
O23-C5: 1.398
C18-C9: 1.529
C18-C13: 1.533

angle: value (degrees)
N1-S2-O3: 108.9
N1-S2-O4: 108.2
N1-S2-C5: 101.5
O3-S2-O4: 121.2
O3-S2-C5: 105.6
O4-S2-C5: 109.7
S2-C5-N6: 106.5
S2-C5-C19: 109.9
S2-C5-O23: 104.1
N6-C5-C19: 114.6
N6-C5-O23: 107.8
C19-C5-O23: 113.2
C5-N6-C7: 128.9
N6-C7-O8: 125.5

CC(C)(C)C/C=C/CON=O:

bond: length (Å)
C1-C2: 1.526
C2-C3: 1.527
C2-C4: 1.526
C2-C5: 1.541
C5-C6: 1.495
C6=C7: 1.333
C7-C8: 1.491
C8-O9: 1.443
O9-N10: 1.413
N10=O11: 1.173

angle: value (degrees)
C1-C2-C3: 109.1
C1-C2-C4: 109.4
C1-C2-C5: 107.9
C3-C2-C4: 109.7
C3-C2-C5: 110.6
C4-C2-C5: 110.1
C2-C5-C6: 114.7
C5-C6-C7: 124.4
C6-C7-C8: 123.1
C7-C8-O9: 111.2
C8-O9-N10: 108.8
O9-N10-O11: 110.9